Conformers, computed (gas phase, atoms numbered as in the SMILES, hydrogens last, ±0.004 eV)

NN[C@@]1(C(N)=O)CCC[C@@H]2[C@@H]1C[C@H](C(=O)O)C[C@@]2(F)[N+](=O)[O-]

| conformer | shape | ΔE (eV) |
| --- | --- | --- |
| 1 | H23-N1-N2-C3 152°; N1-N2-C3-C4 -177°; N2-C3-C4-N5 24°; C3-C4-N5-H26 4°; C12-C13-C14-O15 8° | 0.000 |
| 2 | H23-N1-N2-C3 149°; N1-N2-C3-C4 178°; N2-C3-C4-N5 35°; C3-C4-N5-H26 177°; C12-C13-C14-O15 -2° | 0.076 |
| 3 | H23-N1-N2-C3 72°; N1-N2-C3-C4 62°; N2-C3-C4-N5 -12°; C3-C4-N5-H26 -173°; C12-C13-C14-O15 8° | 0.084 |
| 4 | H23-N1-N2-C3 -83°; N1-N2-C3-C4 -75°; N2-C3-C4-N5 54°; C3-C4-N5-H26 -16°; C12-C13-C14-O15 -111° | 0.091 |
| 5 | H23-N1-N2-C3 -84°; N1-N2-C3-C4 -76°; N2-C3-C4-N5 55°; C3-C4-N5-H26 -16°; C12-C13-C14-O15 -3° | 0.099 |

Nc1cccc(NCC=O)c1

| conformer | shape | ΔE (eV) |
| --- | --- | --- |
| 1 | H12-N1-C2-C3 -156°; C5-C6-N7-C8 -20°; C6-N7-C8-C9 -161°; N7-C8-C9-O10 6° | 0.000 |
| 2 | H12-N1-C2-C3 155°; C5-C6-N7-C8 -164°; C6-N7-C8-C9 163°; N7-C8-C9-O10 -6° | 0.007 |
| 3 | H12-N1-C2-C3 -158°; C5-C6-N7-C8 164°; C6-N7-C8-C9 81°; N7-C8-C9-O10 -152° | 0.057 |
| 4 | H12-N1-C2-C3 157°; C5-C6-N7-C8 -17°; C6-N7-C8-C9 81°; N7-C8-C9-O10 -157° | 0.069 |
| 5 | H12-N1-C2-C3 -27°; C5-C6-N7-C8 17°; C6-N7-C8-C9 57°; N7-C8-C9-O10 -159° | 0.085 |

c1cn(CCC[C@@H]2CC[C@@H]3CCS[C@@H]23)cn1

| conformer | shape | ΔE (eV) |
| --- | --- | --- |
| 1 | C2-N3-C4-C5 63°; N3-C4-C5-C6 58°; C4-C5-C6-C7 -180°; C5-C6-C7-C8 -179° | 0.000 |
| 2 | C2-N3-C4-C5 -103°; N3-C4-C5-C6 57°; C4-C5-C6-C7 62°; C5-C6-C7-C8 176° | 0.009 |
| 3 | C2-N3-C4-C5 -79°; N3-C4-C5-C6 178°; C4-C5-C6-C7 61°; C5-C6-C7-C8 176° | 0.026 |
| 4 | C2-N3-C4-C5 -98°; N3-C4-C5-C6 60°; C4-C5-C6-C7 177°; C5-C6-C7-C8 180° | 0.030 |
| 5 | C2-N3-C4-C5 100°; N3-C4-C5-C6 -61°; C4-C5-C6-C7 178°; C5-C6-C7-C8 180° | 0.035 |